Tautomers, calculated (gas phase, 298.15 K, machine-learned potential, ±1.5 kJ/mol)

tautomer A: tautomer B; ΔH (A to B) (kJ/mol); ΔG (A to B) (kJ/mol)
NC(O)C=O: NC(=O)CO; -72.7; -75.0
NC(O)=CO: NC(=O)CO; -103.9; -106.2
N=C(O)CO: NC(=O)CO; -54.0; -56.8
O=CCF: OC=CF; 27.0; 29.6
CCOc1n[nH]sc1=S: CCOc1nnsc1S; -26.1; -29.7
C=C(O)C(C)(C)CC=O: CC(=O)C(C)(C)CC=O; -53.7; -57.4
C=C(O)C(C)(C)C=CO: CC(=O)C(C)(C)CC=O; -91.4; -93.2
CC(=O)C(C)(C)C=CO: CC(=O)C(C)(C)CC=O; -41.9; -40.3
CNC=C(O)O: CNCC(=O)O; -89.7; -88.0
N#CC=[N+]([O-])O: N#CC[N+](=O)[O-]; -29.2; -30.5
N=C(O)C1COC(S)C1: NC(=O)C1COC(S)C1; -50.1; -50.1
NC(O)=C1COC(S)C1: NC(=O)C1COC(S)C1; -97.5; -95.7
C#CC=CCC(=N)O: C#CC=CCC(N)=O; -49.8; -50.1
C#CC=CC=C(N)O: C#CC=CCC(N)=O; -71.0; -70.1